Bond strengths of C#CCc1cnco1 (calculated, isolated molecules, 298.15 K, ±1.9 kJ/mol)

bond: radicals formed, bond dissociation enthalpy (kJ/mol)
- C-C: [C]#C + [CH2]c1cnco1, 454.3
- C-C: C#C[CH2] + [c]1cnco1, 419.8
- C-H: [C]#CCc1cnco1 + [H], 558.9
- C-H: C#C[CH]c1cnco1 + [H], 327.0
- C-H: C#CCc1[c]nco1 + [H], 498.8
- C-H: C#CCc1cn[c]o1 + [H], 497.6